# Proton affinities, calculated (isolated molecules, 298.15 K, from a machine-learned potential, ±0.02 eV)

## O=C(CCF)OO[N+](=O)[O-]

ion formed                  atom  proton affinity (eV)
O=[N+]([O-])OOC(=[OH+])CCF  O     7.939

## O=C(CCO)OO[N+](=O)[O-]

ion formed                  atom  proton affinity (eV)
O=[N+]([O-])OOC(=[OH+])CCO  O     8.340

## O=C(COc1ccccc1)OO[N+](=O)[O-]

ion formed                         atom  proton affinity (eV)
O=[N+]([O-])OOC(=[OH+])COc1ccccc1  O     8.057
O=C(C[OH+]c1ccccc1)OO[N+](=O)[O-]  O     8.027

## O=C(CS)OO[N+](=O)[O-]

ion formed                  atom  proton affinity (eV)
O=[N+]([O-])OOC(=[OH+])CS   O     7.906
O=C(C[SH2+])OO[N+](=O)[O-]  S     7.737

## O=C(C[N+](=O)[O-])OO[N+](=O)[O-]

ion formed                            atom  proton affinity (eV)
O=[N+]([O-])CC(=[OH+])OO[N+](=O)[O-]  O     7.696

## O=C(C[SiH3])OO[N+](=O)[O-]

ion formed                      atom  proton affinity (eV)
O=[N+]([O-])OOC(=[OH+])C[SiH3]  O     8.099